## Bond lengths and angles of CC(=O)C[C@@H]1CC[C@@H](CC#N)C1, computed (isolated molecules, atoms numbered as in the SMILES, hydrogens last)

{"bond": "C1-C2", "length_angstrom": 1.508}
{"bond": "C2=O3", "length_angstrom": 1.213}
{"bond": "C2-C4", "length_angstrom": 1.515}
{"bond": "C4-C5", "length_angstrom": 1.521}
{"bond": "C5-C6", "length_angstrom": 1.541}
{"bond": "C6-C7", "length_angstrom": 1.525}
{"bond": "C7-C8", "length_angstrom": 1.528}
{"bond": "C8-C9", "length_angstrom": 1.529}
{"bond": "C9-C10", "length_angstrom": 1.464}
{"bond": "C10#N11", "length_angstrom": 1.156}
{"bond": "C8-C12", "length_angstrom": 1.534}
{"bond": "C12-C5", "length_angstrom": 1.550}
{"bond": "C1-H13", "length_angstrom": 1.085}
{"bond": "C1-H14", "length_angstrom": 1.090}
{"bond": "C1-H15", "length_angstrom": 1.090}
{"bond": "C4-H16", "length_angstrom": 1.095}
{"bond": "C4-H17", "length_angstrom": 1.095}
{"bond": "C5-H18", "length_angstrom": 1.091}
{"bond": "C6-H19", "length_angstrom": 1.089}
{"bond": "C6-H20", "length_angstrom": 1.090}
{"bond": "C7-H21", "length_angstrom": 1.094}
{"bond": "C7-H22", "length_angstrom": 1.090}
{"bond": "C8-H23", "length_angstrom": 1.091}
{"bond": "C9-H24", "length_angstrom": 1.090}
{"bond": "C9-H25", "length_angstrom": 1.090}
{"bond": "C12-H26", "length_angstrom": 1.089}
{"bond": "C12-H27", "length_angstrom": 1.092}

{"angle": "C1-C2-O3", "value_degrees": 121.5}
{"angle": "C1-C2-C4", "value_degrees": 115.7}
{"angle": "O3-C2-C4", "value_degrees": 122.8}
{"angle": "C2-C4-C5", "value_degrees": 116.2}
{"angle": "C4-C5-C6", "value_degrees": 114.0}
{"angle": "C4-C5-C12", "value_degrees": 114.8}
{"angle": "C6-C5-C12", "value_degrees": 105.7}
{"angle": "C5-C6-C7", "value_degrees": 104.1}
{"angle": "C6-C7-C8", "value_degrees": 102.8}
{"angle": "C7-C8-C9", "value_degrees": 114.6}
{"angle": "C7-C8-C12", "value_degrees": 103.9}
{"angle": "C9-C8-C12", "value_degrees": 114.1}
{"angle": "C8-C9-C10", "value_degrees": 112.2}
{"angle": "C9-C10-N11", "value_degrees": 178.2}